Relaxed molecules: computed positions (Å); atoms in the order of the SMILES, hydrogens last

# NCC(N)=O

Positions:
N1 0.422 -1.323 -0.293
C2 0.627 -0.176 0.588
C3 -0.228 1.024 0.212
N4 -1.229 0.755 -0.656
O5 -0.010 2.123 0.684
H6 0.690 -2.179 0.168
H7 0.996 -1.243 -1.121
H8 0.329 -0.452 1.599
H9 1.656 0.181 0.645
H10 -1.877 1.484 -0.886
H11 -1.376 -0.195 -0.944

Bonds of each atom but hydrogen, with their lengths:
N1: C2 1.461, H6 1.009, H7 1.011
C2: N1 1.461, C3 1.521, H8 1.090, H9 1.091
C3: C2 1.521, N4 1.352, O5 1.216
N4: C3 1.352, H10 1.002, H11 1.004
O5: C3 1.216

Double bond: C3=O5

# O=C(O)C[C@@H]1COC(=O)[C@H]1F

Positions:
O1 1.460 0.606 2.081
C2 0.560 -0.190 2.152
O3 0.165 -0.748 3.310
C4 -0.260 -0.682 0.991
C5 0.236 -0.152 -0.337
C6 0.116 1.359 -0.527
O7 0.078 1.567 -1.953
C8 -0.267 0.423 -2.587
O9 -0.326 0.310 -3.772
C10 -0.555 -0.638 -1.531
F11 -0.196 -1.886 -1.956
H12 0.731 -0.381 4.000
H13 -1.298 -0.391 1.168
H14 -0.242 -1.773 1.002
H15 1.278 -0.441 -0.491
H16 -0.809 1.746 -0.095
H17 0.960 1.910 -0.130
H18 -1.631 -0.642 -1.328

Bonds of each atom but hydrogen, with their lengths:
O1: C2 1.204
C2: O1 1.204, O3 1.345, C4 1.504
O3: C2 1.345, H12 0.965
C4: C2 1.504, C5 1.513, H13 1.092, H14 1.091
C5: C4 1.513, C6 1.528, C10 1.512, H15 1.092
C6: C5 1.528, O7 1.442, H16 1.092, H17 1.083
O7: C6 1.442, C8 1.353
C8: O7 1.353, O9 1.192, C10 1.524
O9: C8 1.192
C10: C5 1.512, C8 1.524, F11 1.366, H18 1.095
F11: C10 1.366

Double bonds: O1=C2, C8=O9

# OC[C@@H]1N[C@H]1Cl

Positions:
O1 -0.260 -1.910 0.225
C2 -0.340 -1.023 -0.867
C3 0.018 0.383 -0.460
N4 1.062 0.460 0.586
C5 -0.292 0.892 0.883
Cl6 -0.601 2.607 1.076
H7 0.567 -1.704 0.673
H8 -1.364 -1.056 -1.238
H9 0.326 -1.334 -1.679
H10 0.051 1.124 -1.249
H11 1.665 1.261 0.443
H12 -0.832 0.300 1.605

Bonds of each atom but hydrogen, with their lengths:
O1: C2 1.409, H7 0.963
C2: O1 1.409, C3 1.507, H8 1.090, H9 1.095
C3: C2 1.507, N4 1.480, C5 1.469, H10 1.083
N4: C3 1.480, C5 1.452, H11 1.013
C5: C3 1.469, N4 1.452, Cl6 1.753, H12 1.079
Cl6: C5 1.753

# CC(=O)NC(O)(O)CC(=O)O

Positions:
C1 1.085 0.358 -2.784
C2 0.482 -0.528 -1.729
O3 0.028 -1.640 -1.998
N4 0.472 -0.052 -0.465
C5 -0.245 -0.788 0.570
O6 0.261 -2.073 0.683
O7 -1.622 -0.779 0.310
C8 -0.056 -0.125 1.924
C9 -0.511 1.307 1.936
O10 -0.135 2.155 1.162
O11 -1.364 1.570 2.931
H12 0.326 0.562 -3.535
H13 1.894 -0.184 -3.267
H14 1.462 1.294 -2.381
H15 0.612 0.933 -0.295
H16 0.247 -2.441 -0.213
H17 -1.750 -1.220 -0.538
H18 -0.606 -0.711 2.653
H19 1.005 -0.149 2.169
H20 -1.584 2.509 2.868

Bonds of each atom but hydrogen, with their lengths:
C1: C2 1.504, H12 1.087, H13 1.087, H14 1.087
C2: C1 1.504, O3 1.231, N4 1.351
O3: C2 1.231
N4: C2 1.351, C5 1.458, H15 1.009
C5: N4 1.458, O6 1.386, O7 1.401, C8 1.519
O6: C5 1.386, H16 0.969
O7: C5 1.401, H17 0.964
C8: C5 1.519, C9 1.503, H18 1.085, H19 1.089
C9: C8 1.503, O10 1.208, O11 1.337
O10: C9 1.208
O11: C9 1.337, H20 0.966

Double bonds: C2=O3, C9=O10

# N#CCCN(C=O)Cc1ccc(C#N)cc1

Positions:
N1 2.841 -2.811 0.908
C2 2.621 -1.894 1.577
C3 2.289 -0.709 2.367
C4 1.169 0.097 1.704
N5 1.544 0.567 0.384
C6 2.364 1.645 0.302
O7 2.810 2.234 1.267
C8 1.065 -0.126 -0.795
C9 -0.434 -0.049 -0.956
C10 -1.148 -1.173 -1.361
C11 -2.525 -1.113 -1.538
C12 -3.197 0.085 -1.301
C13 -4.620 0.155 -1.471
N14 -5.769 0.211 -1.606
C15 -2.490 1.218 -0.889
C16 -1.116 1.144 -0.719
H17 3.172 -0.081 2.464
H18 1.983 -1.024 3.364
H19 0.267 -0.505 1.606
H20 0.952 0.960 2.330
H21 2.585 1.939 -0.734
H22 1.554 0.332 -1.658
H23 1.378 -1.170 -0.768
H24 -0.627 -2.105 -1.533
H25 -3.078 -1.986 -1.850
H26 -3.020 2.141 -0.706
H27 -0.571 2.018 -0.389

Bonds of each atom but hydrogen, with their lengths:
N1: C2 1.156
C2: N1 1.156, C3 1.462
C3: C2 1.462, C4 1.531, H17 1.088, H18 1.089
C4: C3 1.531, N5 1.450, H19 1.089, H20 1.088
N5: C4 1.450, C6 1.357, C8 1.449
C6: N5 1.357, O7 1.215, H21 1.099
O7: C6 1.215
C8: N5 1.449, C9 1.510, H22 1.093, H23 1.090
C9: C8 1.510, C10 1.392, C16 1.394
C10: C9 1.392, C11 1.390, H24 1.082
C11: C10 1.390, C12 1.394, H25 1.079
C12: C11 1.394, C13 1.435, C15 1.398
C13: C12 1.435, N14 1.158
N14: C13 1.158
C15: C12 1.398, C16 1.386, H26 1.080
C16: C9 1.394, C15 1.386, H27 1.082

Double bond: C6=O7
Triple bonds: N1#C2, C13#N14
Aromatic bonds: C9:C10, C9:C16, C10:C11, C11:C12, C12:C15, C15:C16

# COO[C@@H](C)CC(=O)OC

Positions:
C1 1.281 -0.004 -2.234
O2 0.210 -0.574 -1.507
O3 0.845 -1.443 -0.523
C4 0.122 -1.252 0.685
C5 0.634 -2.337 1.609
C6 0.357 0.137 1.269
C7 -0.230 1.253 0.449
O8 0.391 2.154 -0.054
O9 -1.567 1.142 0.377
C10 -2.199 2.122 -0.449
H11 1.891 0.630 -1.594
H12 1.884 -0.781 -2.701
H13 0.801 0.603 -3.001
H14 -0.941 -1.391 0.479
H15 0.477 -3.317 1.166
H16 0.107 -2.293 2.560
H17 1.700 -2.206 1.794
H18 -0.103 0.172 2.257
H19 1.426 0.316 1.372
H20 -1.985 3.124 -0.083
H21 -3.260 1.911 -0.396
H22 -1.841 2.032 -1.472

Bonds of each atom but hydrogen, with their lengths:
C1: O2 1.414, H11 1.088, H12 1.089, H13 1.090
O2: C1 1.414, O3 1.458
O3: O2 1.458, C4 1.421
C4: O3 1.421, C5 1.514, C6 1.525, H14 1.092
C5: C4 1.514, H15 1.087, H16 1.088, H17 1.090
C6: C4 1.525, C7 1.504, H18 1.090, H19 1.089
C7: C6 1.504, O8 1.204, O9 1.344
O8: C7 1.204
O9: C7 1.344, C10 1.429
C10: O9 1.429, H20 1.088, H21 1.083, H22 1.088

Double bond: C7=O8

C4 [C@@H]: H14, C5, C6 clockwise seen from O3